Calculated bond strengths (isolated molecules, 298.15 K, some bonds left out, ±0.6 kcal/mol)

CN(C)COC(=O)C(O)C(=O)O:

bond: radicals formed; bond dissociation enthalpy (kcal/mol)
O-H: CN(C)COC(=O)C([O])C(=O)O + hydrogen atom ([H]); 111.9
O-H: CN(C)COC(=O)C(O)C([O])=O + hydrogen atom ([H]); 111.7
C-O: CN(C)COC(=O)C(O)[C]=O + hydroxyl radical ([OH]); 110.0
C-O: CN(C)C[O] + O=[C]C(O)C(=O)O; 102.9
C-H: CN(C)[CH]OC(=O)C(O)C(=O)O + hydrogen atom ([H]); 99.4
C-H: [CH2]N(C)COC(=O)C(O)C(=O)O + hydrogen atom ([H]); 95.7
C-O: CN(C)COC(=O)[CH]C(=O)O + hydroxyl radical ([OH]); 90.7
C-O: [CH2]N(C)C + [O]C(=O)C(O)C(=O)O; 90.7
C-N: C[N]C + [CH2]OC(=O)C(O)C(=O)O; 87.0
C-N: methyl radical ([CH3]) + C[N]COC(=O)C(O)C(=O)O; 85.1
C-H: CN(C)COC(=O)[C](O)C(=O)O + hydrogen atom ([H]); 85.1
C-C: CN(C)COC(=O)[CH]O + O=[C]O; 76.2
C-C: CN(C)CO[C]=O + O=C(O)[CH]O; 74.6

CN(C)COC(=O)C(O)C(C)(C)C:

O-H: CN(C)COC(=O)C([O])C(C)(C)C + hydrogen atom ([H]); 109.6
C-H: [CH2]C(C)(C)C(O)C(=O)OCN(C)C + hydrogen atom ([H]); 101.9
C-O: CN(C)C[O] + CC(C)(C)C(O)[C]=O; 100.6
C-H: CN(C)[CH]OC(=O)C(O)C(C)(C)C + hydrogen atom ([H]); 96.3
C-H: [CH2]N(C)COC(=O)C(O)C(C)(C)C + hydrogen atom ([H]); 94.2
C-O: CN(C)COC(=O)[CH]C(C)(C)C + hydroxyl radical ([OH]); 91.3
C-C: CN(C)CO[C]=O + CC(C)(C)[CH]O; 88.7
C-C: C[C](C)C(O)C(=O)OCN(C)C + methyl radical ([CH3]); 87.9
C-N: C[N]C + [CH2]OC(=O)C(O)C(C)(C)C; 84.8
C-H: CN(C)COC(=O)[C](O)C(C)(C)C + hydrogen atom ([H]); 84.1
C-N: methyl radical ([CH3]) + C[N]COC(=O)C(O)C(C)(C)C; 81.7
C-C: CN(C)COC(=O)[CH]O + tert-butyl radical (C[C](C)C); 73.1

CN(C)COC(=O)C(O)C(F)(F)F:

C-F: CN(C)COC(=O)C(O)[C](F)F + fluorine atom ([F]); 127.6
O-H: CN(C)COC(=O)C([O])C(F)(F)F + hydrogen atom ([H]); 112.6
C-O: CN(C)C[O] + O=[C]C(O)C(F)(F)F; 103.3
C-H: CN(C)[CH]OC(=O)C(O)C(F)(F)F + hydrogen atom ([H]); 96.7
C-H: [CH2]N(C)COC(=O)C(O)C(F)(F)F + hydrogen atom ([H]); 94.4
C-O: CN(C)COC(=O)[CH]C(F)(F)F + hydroxyl radical ([OH]); 94.2
C-O: [CH2]N(C)C + [O]C(=O)C(O)C(F)(F)F; 91.0
C-H: CN(C)COC(=O)[C](O)C(F)(F)F + hydrogen atom ([H]); 88.2
C-C: CN(C)CO[C]=O + O[CH]C(F)(F)F; 86.3
C-N: C[N]C + [CH2]OC(=O)C(O)C(F)(F)F; 85.8
C-N: methyl radical ([CH3]) + C[N]COC(=O)C(O)C(F)(F)F; 83.0
C-C: CN(C)COC(=O)[CH]O + F[C](F)F; 81.6